Calculated geometry (gas phase, Å, at the energy minimum)

27
C10H15ClS
C 0.164 1.022 -0.951
C 2.053 -0.094 0.358
H -1.563 1.772 -1.984
H 4.074 0.602 0.097
H -3.638 -3.068 -1.517
H -2.891 0.261 1.173
C 2.393 -0.831 1.646
H -1.612 2.016 -0.247
H 0.710 1.952 -1.112
H 3.000 1.789 0.836
H 2.093 -0.817 -0.465
H 2.394 -0.144 2.492
H 0.443 0.333 -1.754
Cl 0.316 1.563 1.702
C 0.605 0.390 0.356
H 2.911 1.469 -0.899
C -1.340 1.303 -1.025
H -4.077 -2.080 0.877
C -2.855 -0.331 0.270
C -3.275 -2.134 -1.123
C 3.064 1.010 0.077
C -2.174 0.073 -0.845
S -2.307 -1.106 -2.094
H 1.671 -1.621 1.853
C -3.489 -1.596 0.112
H 3.382 -1.282 1.575
H -0.048 -0.450 0.594
SMILES: CC(C)[C@@H](Cl)CCc1cccs1

23
C7H13ClO2
H 2.662 1.935 0.514
H -0.626 -0.475 -1.852
H 1.152 2.236 1.375
H 2.474 -1.211 0.543
C -0.852 -1.228 0.175
Cl -2.391 -2.002 -1.927
H -0.722 0.648 1.225
H -0.234 -2.100 -0.036
H 2.247 0.969 1.931
O -3.305 0.314 -0.160
C 1.131 0.439 0.159
C -2.258 0.514 -0.975
H 0.323 -0.609 1.846
C -0.052 -0.161 0.920
O -2.001 1.575 -1.479
C 2.110 -0.631 -0.308
H 1.659 -1.326 -1.017
C -1.411 -0.727 -1.147
C 1.838 1.457 1.044
H 2.972 -0.177 -0.796
H -3.778 1.154 -0.109
H -1.685 -1.564 0.792
H 0.748 0.969 -0.719
SMILES: CC(C)CC[C@@H](Cl)C(=O)O

28
C8H18ClP
H 1.802 -0.555 0.297
H 1.169 -3.240 -2.250
H -1.889 3.121 2.626
C -1.867 3.425 1.580
H -0.490 0.796 1.923
C -1.688 2.699 -1.123
H 0.767 -1.251 1.528
H -0.063 -2.923 -0.100
H 2.974 -2.827 0.166
H -0.761 3.271 -1.112
Cl 1.015 2.107 0.713
H -2.714 4.089 1.406
H -1.627 1.924 -1.885
P -2.050 1.951 0.510
C 1.998 -3.290 0.327
C 0.853 -1.073 0.451
H -0.171 0.127 -1.028
H 2.029 -1.727 -1.970
H 2.016 -4.276 -0.137
C -0.460 1.072 0.868
H 1.864 -3.422 1.401
H -2.515 3.358 -1.385
C 1.101 -2.265 -1.768
C 0.896 -2.421 -0.266
H -0.940 3.961 1.381
C -0.297 -0.176 0.013
H -1.237 -0.735 0.074
H 0.286 -1.719 -2.241
SMILES: CC(C)CC[C@@H](Cl)P(C)C

30
C12H16Cl2
C -0.826 -1.562 -1.915
C 2.247 1.211 2.220
C -1.356 0.257 1.493
C -0.100 1.064 1.655
H -2.164 0.910 1.170
C 0.229 -2.613 -1.589
H 1.070 -0.559 2.439
H -1.339 -0.246 -3.566
H 0.129 0.050 -0.866
H 0.262 -3.380 -2.363
H -1.809 -2.046 -1.911
H 3.157 0.760 2.587
C 2.243 2.547 1.835
H -0.449 -1.587 0.915
H -1.571 0.319 -1.197
H -0.592 -1.767 -4.062
C -0.581 -0.984 -3.303
C -0.081 2.404 1.284
Cl -1.890 -0.380 3.096
C -0.850 -0.440 -0.879
H -2.151 -1.460 0.506
C 1.074 0.477 2.128
C -1.210 -0.908 0.526
C 1.088 3.155 1.370
Cl 3.708 3.464 1.941
H 0.393 -0.493 -3.342
H 1.103 4.195 1.081
H -0.987 2.872 0.922
H 1.217 -2.150 -1.535
H 0.037 -3.109 -0.639
SMILES: CC(C)CC[C@@H](Cl)c1ccc(Cl)cc1

18
C4H10BClO2
C -0.413 0.290 -0.815
C -1.252 -0.711 -0.025
H -1.760 -2.206 2.102
B -0.427 -1.821 0.729
H 0.724 2.743 -1.361
C 1.369 2.073 -0.794
H 0.207 -0.246 -1.537
H 1.983 1.505 -1.494
H 2.020 2.672 -0.163
Cl -0.398 2.073 1.250
H -1.055 0.971 -1.378
O 0.815 -2.151 0.273
H -1.923 -1.229 -0.719
O -0.900 -2.510 1.811
H -1.904 -0.178 0.670
C 0.536 1.118 0.032
H 1.174 0.466 0.624
H 1.206 -2.857 0.793
SMILES: C[C@@H](Cl)CCB(O)O

23
C9H12ClN
H 0.015 1.031 3.642
N -2.350 0.663 -2.504
C -2.153 -0.610 -2.145
C -0.153 1.147 -1.652
C 0.602 0.403 1.664
H -0.284 0.816 1.186
H 1.238 -0.245 3.614
H 0.614 1.889 -1.470
H 0.319 -1.604 1.070
H 1.641 -1.567 -1.012
C 0.046 -0.179 -1.279
C -0.992 -1.071 -1.540
H -1.519 2.540 -2.550
H -0.899 -2.118 -1.280
Cl 1.838 1.711 1.528
C -1.352 1.513 -2.254
C 1.299 -0.625 -0.580
H 2.087 0.111 -0.732
C 0.338 0.129 3.128
H 2.000 -1.186 1.383
H -0.446 -0.624 3.218
H -2.966 -1.292 -2.355
C 1.078 -0.830 0.920
SMILES: C[C@@H](Cl)CCc1ccncc1